Calculated bond lengths and angles (gas phase, atoms numbered as in the SMILES, hydrogens last):

C=C[C@@H]([SiH3])OC/C=C\c1ccc(C#N)cc1

bond: length (Å)
C1=C2: 1.333
C2-C3: 1.497
C3-Si4: 1.893
C3-O5: 1.430
O5-C6: 1.426
C6-C7: 1.494
C7=C8: 1.339
C8-C9: 1.471
C9:C10: 1.399
C10:C11: 1.387
C11:C12: 1.396
C12-C13: 1.434
C13#N14: 1.158
C12:C15: 1.397
C15:C16: 1.385
C16:C9: 1.399
C1-H17: 1.080
C1-H18: 1.082
C2-H19: 1.086
C3-H20: 1.099
Si4-H21: 1.474
Si4-H22: 1.476
Si4-H23: 1.475
C6-H24: 1.095
C6-H25: 1.093
C7-H26: 1.082
C8-H27: 1.084
C10-H28: 1.081
C11-H29: 1.081
C15-H30: 1.080
C16-H31: 1.082

angle: value (degrees)
C1-C2-C3: 124.3
C2-C3-Si4: 111.4
C2-C3-O5: 112.5
Si4-C3-O5: 105.3
C3-O5-C6: 112.4
O5-C6-C7: 108.9
C6-C7-C8: 125.4
C7-C8-C9: 126.4
C8-C9-C10: 121.8
C8-C9-C16: 119.4
C10-C9-C16: 118.8
C9-C10-C11: 120.6
C10-C11-C12: 119.9
C11-C12-C13: 120.0

CN(C)[C@@H]1CC[C@@H](Cc2ncco2)[C@@H]2CCCCC[C@H]2C1

bond: length (Å)
C1-N2: 1.452
N2-C3: 1.450
N2-C4: 1.470
C4-C5: 1.535
C5-C6: 1.528
C6-C7: 1.534
C7-C8: 1.539
C8-C9: 1.484
C9:N10: 1.293
N10:C11: 1.392
C11:C12: 1.348
C12:O13: 1.368
C7-C14: 1.546
C14-C15: 1.533
C15-C16: 1.532
C16-C17: 1.523
C17-C18: 1.522
C18-C19: 1.530
C19-C20: 1.533
C20-C21: 1.530
C21-C4: 1.528
O13:C9: 1.359
C20-C14: 1.554
C1-H22: 1.088
C1-H23: 1.100
C1-H24: 1.089
C3-H25: 1.089
C3-H26: 1.090
C3-H27: 1.101
C4-H28: 1.093
C5-H29: 1.092
C5-H30: 1.093
C6-H31: 1.096
C6-H32: 1.093
C7-H33: 1.095
C8-H34: 1.090
C8-H35: 1.090
C11-H36: 1.074
C12-H37: 1.073
C14-H38: 1.097
C15-H39: 1.092
C15-H40: 1.090
C16-H41: 1.092
C16-H42: 1.094
C17-H43: 1.094
C17-H44: 1.092
C18-H45: 1.095
C18-H46: 1.092
C19-H47: 1.093
C19-H48: 1.094
C20-H49: 1.095
C21-H50: 1.094
C21-H51: 1.092

angle: value (degrees)
C1-N2-C3: 109.7
C1-N2-C4: 114.0
C3-N2-C4: 112.1
N2-C4-C5: 114.8
N2-C4-C21: 109.1
C5-C4-C21: 113.1
C4-C5-C6: 113.3
C5-C6-C7: 118.7
C6-C7-C8: 107.9
C6-C7-C14: 113.3
C8-C7-C14: 112.6
C7-C8-C9: 112.5
C8-C9-N10: 129.0
C8-C9-O13: 116.9

CN(C)[C@@H]1CC[C@@H](Cc2ncco2)[C@H]2CCCCC[C@@H]2C1

bond: length (Å)
C1-N2: 1.450
N2-C3: 1.452
N2-C4: 1.470
C4-C5: 1.535
C5-C6: 1.529
C6-C7: 1.534
C7-C8: 1.537
C8-C9: 1.484
C9:N10: 1.293
N10:C11: 1.392
C11:C12: 1.347
C12:O13: 1.368
C7-C14: 1.541
C14-C15: 1.533
C15-C16: 1.529
C16-C17: 1.522
C17-C18: 1.523
C18-C19: 1.531
C19-C20: 1.534
C20-C21: 1.535
C21-C4: 1.527
O13:C9: 1.359
C20-C14: 1.549
C1-H22: 1.089
C1-H23: 1.101
C1-H24: 1.090
C3-H25: 1.089
C3-H26: 1.088
C3-H27: 1.100
C4-H28: 1.096
C5-H29: 1.092
C5-H30: 1.093
C6-H31: 1.092
C6-H32: 1.095
C7-H33: 1.095
C8-H34: 1.090
C8-H35: 1.090
C11-H36: 1.074
C12-H37: 1.073
C14-H38: 1.095
C15-H39: 1.093
C15-H40: 1.094
C16-H41: 1.095
C16-H42: 1.092
C17-H43: 1.092
C17-H44: 1.095
C18-H45: 1.093
C18-H46: 1.092
C19-H47: 1.092
C19-H48: 1.093
C20-H49: 1.096
C21-H50: 1.093
C21-H51: 1.092

angle: value (degrees)
C1-N2-C3: 109.9
C1-N2-C4: 112.7
C3-N2-C4: 114.1
N2-C4-C5: 114.0
N2-C4-C21: 108.7
C5-C4-C21: 115.2
C4-C5-C6: 113.0
C5-C6-C7: 115.8
C6-C7-C8: 109.3
C6-C7-C14: 114.1
C8-C7-C14: 112.0
C7-C8-C9: 112.3
C8-C9-N10: 128.8
C8-C9-O13: 117.2

C=C[C@@H](CC(C)=O)O/C=C\c1ccc(C#N)cc1

bond: length (Å)
C1=C2: 1.331
C2-C3: 1.495
C3-C4: 1.519
C4-C5: 1.518
C5-C6: 1.507
C5=O7: 1.210
C3-O8: 1.437
O8-C9: 1.356
C9=C10: 1.340
C10-C11: 1.461
C11:C12: 1.404
C12:C13: 1.386
C13:C14: 1.396
C14-C15: 1.433
C15#N16: 1.159
C14:C17: 1.396
C17:C18: 1.384
C18:C11: 1.403
C1-H19: 1.082
C1-H20: 1.080
C2-H21: 1.084
C3-H22: 1.094
C4-H23: 1.089
C4-H24: 1.092
C6-H25: 1.090
C6-H26: 1.085
C6-H27: 1.091
C9-H28: 1.083
C10-H29: 1.082
C12-H30: 1.077
C13-H31: 1.080
C17-H32: 1.080
C18-H33: 1.082

angle: value (degrees)
C1-C2-C3: 123.3
C2-C3-C4: 112.1
C2-C3-O8: 111.3
C4-C3-O8: 104.5
C3-C4-C5: 112.3
C4-C5-C6: 117.5
C4-C5-O7: 120.6
C6-C5-O7: 121.8
C3-O8-C9: 115.4
O8-C9-C10: 123.1
C9-C10-C11: 129.0
C10-C11-C12: 124.2
C10-C11-C18: 117.7
C12-C11-C18: 118.2

CS(=O)(=O)[C@@H](O)/C=C\c1ccccc1

bond: length (Å)
C1-S2: 1.764
S2=O3: 1.434
S2=O4: 1.440
S2-C5: 1.817
C5-O6: 1.404
C5-C7: 1.487
C7=C8: 1.339
C8-C9: 1.471
C9:C10: 1.400
C10:C11: 1.387
C11:C12: 1.392
C12:C13: 1.389
C13:C14: 1.392
C14:C9: 1.398
C1-H15: 1.087
C1-H16: 1.087
C1-H17: 1.086
C5-H18: 1.095
O6-H19: 0.965
C7-H20: 1.083
C8-H21: 1.084
C10-H22: 1.082
C11-H23: 1.081
C12-H24: 1.081
C13-H25: 1.081
C14-H26: 1.081

angle: value (degrees)
C1-S2-O3: 108.9
C1-S2-O4: 108.0
C1-S2-C5: 104.7
O3-S2-O4: 119.9
O3-S2-C5: 109.4
O4-S2-C5: 104.9
S2-C5-O6: 107.3
S2-C5-C7: 113.4
O6-C5-C7: 108.4
C5-C7-C8: 126.8
C7-C8-C9: 128.4
C8-C9-C10: 118.0
C8-C9-C14: 123.1
C10-C9-C14: 118.8

CS/C(=N/[C@@]1(C#N)CO1)c1cc(F)c(Cl)c(CO)c1

bond: length (Å)
C1-S2: 1.797
S2-C3: 1.738
C3=N4: 1.282
N4-C5: 1.428
C5-C6: 1.460
C6#N7: 1.157
C5-C8: 1.470
C8-O9: 1.433
C3-C10: 1.489
C10:C11: 1.391
C11:C12: 1.383
C12-F13: 1.333
C12:C14: 1.390
C14-Cl15: 1.721
C14:C16: 1.395
C16-C17: 1.512
C17-O18: 1.406
C16:C19: 1.388
O9-C5: 1.410
C19:C10: 1.392
C1-H20: 1.086
C1-H21: 1.087
C1-H22: 1.085
C8-H23: 1.082
C8-H24: 1.082
C11-H25: 1.081
C17-H26: 1.090
C17-H27: 1.094
O18-H28: 0.963
C19-H29: 1.079

angle: value (degrees)
C1-S2-C3: 100.6
S2-C3-N4: 120.9
S2-C3-C10: 113.9
N4-C3-C10: 125.2
C3-N4-C5: 118.2
N4-C5-C6: 115.8
N4-C5-C8: 122.1
N4-C5-O9: 114.8
C6-C5-C8: 117.7
C6-C5-O9: 113.7
C8-C5-O9: 59.6
C5-C6-N7: 176.2
C5-C8-O9: 58.1
C8-O9-C5: 62.3